## Conformers (calculated, gas phase, atoms numbered as in the SMILES, hydrogens last, ±0.1 kcal/mol)

### CN(/C=C/O)CC1CC1

conformer  shape                                                                    ΔE (kcal/mol)
1          C1-N2-C3-C4 4°; C3-C4-O5-H15 1°; C1-N2-C6-C7 65°; N2-C6-C7-C8 -90°       0.00
2          C1-N2-C3-C4 4°; C3-C4-O5-H15 1°; C1-N2-C6-C7 66°; N2-C6-C7-C8 156°       0.41
3          C1-N2-C3-C4 4°; C3-C4-O5-H15 -148°; C1-N2-C6-C7 65°; N2-C6-C7-C8 -90°    0.55
4          C1-N2-C3-C4 4°; C3-C4-O5-H15 -142°; C1-N2-C6-C7 64°; N2-C6-C7-C8 153°    0.87
5          C1-N2-C3-C4 -145°; C3-C4-O5-H15 139°; C1-N2-C6-C7 65°; N2-C6-C7-C8 -92°  1.84

### CN(/C=C/O)CC1CCC1

conformer  shape                                                                  ΔE (kcal/mol)
1          C1-N2-C3-C4 4°; C3-C4-O5-H16 1°; C1-N2-C6-C7 65°; N2-C6-C7-C8 72°      0.00
2          C1-N2-C3-C4 4°; C3-C4-O5-H16 1°; C1-N2-C6-C7 66°; N2-C6-C7-C8 178°     0.01
3          C1-N2-C3-C4 4°; C3-C4-O5-H16 -141°; C1-N2-C6-C7 66°; N2-C6-C7-C8 177°  0.48
4          C1-N2-C3-C4 4°; C3-C4-O5-H16 -144°; C1-N2-C6-C7 67°; N2-C6-C7-C8 178°  0.53
5          C1-N2-C3-C4 -144°; C3-C4-O5-H16 4°; C1-N2-C6-C7 65°; N2-C6-C7-C8 175°  1.28

### CN(/C=C/O)CCCO

conformer  shape                                                                                      ΔE (kcal/mol)
1          C1-N2-C3-C4 -2°; C3-C4-O5-H15 1°; C1-N2-C6-C7 72°; N2-C6-C7-C8 60°; C6-C7-C8-O9 -69°       0.00
2          C1-N2-C3-C4 129°; C3-C4-O5-H15 1°; C1-N2-C6-C7 154°; N2-C6-C7-C8 -64°; C6-C7-C8-O9 68°     1.08
3          C1-N2-C3-C4 130°; C3-C4-O5-H15 -162°; C1-N2-C6-C7 65°; N2-C6-C7-C8 62°; C6-C7-C8-O9 -67°   1.26
4          C1-N2-C3-C4 3°; C3-C4-O5-H15 -161°; C1-N2-C6-C7 -162°; N2-C6-C7-C8 61°; C6-C7-C8-O9 -68°   1.31
5          C1-N2-C3-C4 -136°; C3-C4-O5-H15 171°; C1-N2-C6-C7 -148°; N2-C6-C7-C8 65°; C6-C7-C8-O9 63°  3.57

### CN(/C=C\O)CCCO

conformer  shape                                                                                                                     ΔE (kcal/mol)
1          C1-N2-C3-C4 157°; C3-C4-O5-H15 -12°; C1-N2-C6-C7 -85°; N2-C6-C7-C8 -69°; C6-C7-C8-O9 55°; hydrogen bond O5-H···O9 1.84 Å  0.00
2          C1-N2-C3-C4 -156°; C3-C4-O5-H15 -1°; C1-N2-C6-C7 74°; N2-C6-C7-C8 48°; C6-C7-C8-O9 53°; hydrogen bond O5-H···O9 1.93 Å    0.83
3          C1-N2-C3-C4 119°; C3-C4-O5-H15 -1°; C1-N2-C6-C7 -170°; N2-C6-C7-C8 179°; C6-C7-C8-O9 -61°                                 2.31
4          C1-N2-C3-C4 116°; C3-C4-O5-H15 0°; C1-N2-C6-C7 -171°; N2-C6-C7-C8 178°; C6-C7-C8-O9 63°                                   2.58

### CN(/C=C/O)CCl

conformer  shape                                                    ΔE (kcal/mol)
1          C1-N2-C3-C4 -4°; C3-C4-O5-H13 -3°; C1-N2-C6-Cl7 -68°     0.00
2          C1-N2-C3-C4 5°; C3-C4-O5-H13 157°; C1-N2-C6-Cl7 68°      0.49
3          C1-N2-C3-C4 -133°; C3-C4-O5-H13 1°; C1-N2-C6-Cl7 68°     0.50
4          C1-N2-C3-C4 -137°; C3-C4-O5-H13 -160°; C1-N2-C6-Cl7 70°  0.58

15
CN(/C=C/O)CCl conformer 1, 0.00 kcal/mol
C -1.3157 -0.7102 -0.5185
N -0.6182 0.2787 0.2763
C 0.7174 -0.0132 0.6076
C 1.3588 -1.1459 0.3105
O 2.6315 -1.4486 0.7106
C -0.8690 1.6129 -0.0745
Cl -0.2040 2.1028 -1.7307
H -2.3412 -0.3805 -0.6662
H -1.3252 -1.6591 0.0141
H -0.8474 -0.8518 -1.4979
H 1.2137 0.7647 1.1761
H 0.9238 -1.9476 -0.2634
H 2.9991 -0.6996 1.1858
H -1.9334 1.8015 -0.1475
H -0.3903 2.2959 0.6178

15
CN(/C=C/O)CCl conformer 2, 0.49 kcal/mol
C 0.3964 0.3737 -1.4320
N -0.0916 0.7603 -0.1257
C 0.2130 -0.0970 0.9417
C 0.9885 -1.1789 0.8647
O 1.3410 -1.8416 2.0176
C -1.3771 1.3182 -0.1036
Cl -2.7282 0.1282 -0.5320
H 0.1201 1.1401 -2.1519
H 1.4814 0.2949 -1.4017
H -0.0244 -0.5825 -1.7597
H -0.1933 0.1992 1.8993
H 1.4164 -1.5429 -0.0581
H 1.5631 -2.7458 1.7951
H -1.6335 1.6693 0.8890
H -1.4719 2.1048 -0.8426

15
CN(/C=C/O)CCl conformer 3, 0.50 kcal/mol
C -0.9235 1.5641 0.4090
N -0.0836 0.6394 -0.3347
C -0.5527 -0.6897 -0.3607
C 0.1783 -1.7833 -0.1313
O -0.2768 -3.0633 -0.2773
C 1.2885 0.8583 -0.2301
Cl 2.0101 0.5338 1.4587
H -1.9562 1.4405 0.0902
H -0.6110 2.5839 0.1933
H -0.8606 1.3922 1.4867
H -1.5991 -0.7770 -0.6310
H 1.2064 -1.7577 0.1924
H -1.1896 -3.0415 -0.5746
H 1.8413 0.1997 -0.8899
H 1.5284 1.9008 -0.4007

15
CN(/C=C/O)CCl conformer 4, 0.58 kcal/mol
C 1.3053 0.5310 1.3272
N 0.7378 0.2501 0.0191
C -0.5360 0.8027 -0.2037
C -1.5660 0.1817 -0.7790
O -2.6917 0.9014 -1.0979
C 1.0267 -1.0046 -0.5071
Cl 0.2034 -2.4366 0.3701
H 0.8146 -0.0465 2.1151
H 2.3663 0.2889 1.3174
H 1.1905 1.5907 1.5425
H -0.6337 1.8398 0.0869
H -1.5589 -0.8655 -1.0467
H -3.4230 0.2936 -1.2063
H 0.6847 -1.0910 -1.5317
H 2.0801 -1.2356 -0.4058

### CN(/C=C/O)CN

conformer  shape                                                                    ΔE (kcal/mol)
1          C1-N2-C3-C4 -143°; C3-C4-O5-H13 1°; C1-N2-C6-N7 66°; N2-C6-N7-H16 53°    0.00
2          C1-N2-C3-C4 -7°; C3-C4-O5-H13 -1°; C1-N2-C6-N7 166°; N2-C6-N7-H16 168°   0.01
3          C1-N2-C3-C4 -4°; C3-C4-O5-H13 158°; C1-N2-C6-N7 -62°; N2-C6-N7-H16 -72°  0.25
4          C1-N2-C3-C4 -144°; C3-C4-O5-H13 161°; C1-N2-C6-N7 66°; N2-C6-N7-H16 51°  0.60
5          C1-N2-C3-C4 -143°; C3-C4-O5-H13 0°; C1-N2-C6-N7 62°; N2-C6-N7-H16 -168°  1.23

17
CN(/C=C/O)CN conformer 1, 0.00 kcal/mol
C 1.3564 -1.2898 0.2316
N 0.7317 0.0098 0.3938
C -0.5250 -0.0422 1.0150
C -1.5942 0.7149 0.7427
O -2.7590 0.7070 1.4718
C 0.8366 0.8656 -0.7746
N 0.1460 0.4588 -1.9877
H 0.8409 -1.9324 -0.4930
H 2.3862 -1.1515 -0.0951
H 1.3699 -1.8065 1.1896
H -0.5795 -0.7520 1.8343
H -1.6411 1.4396 -0.0548
H -2.6644 0.0914 2.2020
H 0.4769 1.8518 -0.4855
H 1.8950 0.9553 -1.0142
H -0.8293 0.2636 -1.8058
H 0.5528 -0.3834 -2.3701

17
CN(/C=C/O)CN conformer 2, 0.01 kcal/mol
C 0.9932 0.7099 1.2508
N 0.4475 0.3611 -0.0409
C 0.0166 -0.9720 -0.1610
C 0.1982 -1.9399 0.7432
O -0.1640 -3.2516 0.5528
C -0.5346 1.3242 -0.5127
N -0.7947 1.1028 -1.9215
H 1.3154 1.7489 1.2332
H 1.8599 0.0854 1.4611
H 0.2682 0.5793 2.0671
H -0.4739 -1.1832 -1.1024
H 0.6738 -1.8012 1.7002
H -0.5765 -3.3322 -0.3103
H -1.4898 1.2251 0.0216
H -0.1267 2.3141 -0.2875
H -1.6073 1.6230 -2.2188
H -0.0052 1.4065 -2.4748

17
CN(/C=C/O)CN conformer 3, 0.25 kcal/mol
C 0.7872 1.3873 0.2345
N 0.4992 0.2329 -0.5892
C 0.4640 -0.9958 0.0787
C 0.7341 -1.2017 1.3710
O 0.6927 -2.4851 1.8790
C -0.5955 0.4190 -1.5126
N -1.8572 0.6915 -0.8281
H 0.0474 1.5371 1.0278
H 1.7721 1.2677 0.6848
H 0.7971 2.2738 -0.3958
H 0.2252 -1.8483 -0.5459
H 0.9707 -0.4103 2.0668
H 1.2189 -2.5139 2.6773
H -0.3691 1.2797 -2.1411
H -0.6266 -0.4700 -2.1499
H -2.1948 -0.1446 -0.3685
H -2.5655 0.9806 -1.4889

17
CN(/C=C/O)CN conformer 4, 0.60 kcal/mol
C 0.1138 0.0960 1.9574
N 0.1422 -0.5558 0.6615
C 1.1525 -0.0928 -0.1883
C 1.0886 0.0581 -1.5152
O 2.2133 0.4725 -2.2024
C -1.1663 -0.7499 0.0665
N -1.9194 0.4315 -0.3275
H -0.2127 1.1421 1.9091
H -0.5612 -0.4501 2.6154
H 1.1099 0.0739 2.3948
H 2.0927 0.1263 0.3019
H 0.2021 -0.1210 -2.1076
H 2.1077 0.2473 -3.1261
H -1.0329 -1.3841 -0.8087
H -1.7720 -1.3011 0.7843
H -1.3547 1.0452 -0.8996
H -2.2036 0.9617 0.4846